## Effects of one substituent, calculated (gas phase, 298.15 K, machine-learned potential, ±0.5 kcal/mol)

### Bond dissociation enthalpy

| substituent | molecule | product | bond dissociation enthalpy (kcal/mol) |
| --- | --- | --- | --- |
| isopropyl | CC(C)c1ccc(-c2ccccc2)cc1 | CC(C)c1[c]cc(-c2ccccc2)cc1 + [H] | 112.4 |
| nitroamino | O=[N+]([O-])Nc1ccc(-c2ccccc2)cc1 | O=[N+]([O-])Nc1[c]cc(-c2ccccc2)cc1 + [H] | 113.6 |
| carboxy | O=C(O)c1ccc(-c2ccccc2)cc1 | O=C(O)c1[c]cc(-c2ccccc2)cc1 + [H] | 113.8 |
| peroxycarboxy | O=C(OO)c1ccc(-c2ccccc2)cc1 | O=C(OO)c1[c]cc(-c2ccccc2)cc1 + [H] | 113.9 |
| hydroxy | Oc1ccc(-c2ccccc2)cc1 | Oc1[c]cc(-c2ccccc2)cc1 + [H] | 114.7 |

### Deprotonation enthalpy

| substituent | molecule | product | deprotonation enthalpy (kcal/mol) |
| --- | --- | --- | --- |
| mercapto | NC(=O)CCCCS | NC(=O)[CH-]CCCS | 363.8 |
| ethynyl | C#CCCCCC(N)=O | C#CCCC[CH-]C(N)=O | 369.2 |
| cyclopropyl | NC(=O)CCCCC1CC1 | NC(=O)[CH-]CCCC1CC1 | 373.7 |
| methyl | CCCCCC(N)=O | CCCC[CH-]C(N)=O | 373.8 |
| aminomethyl | NCCCCCC(N)=O | NCCCC[CH-]C(N)=O | 374.0 |

### Proton affinity

| substituent | molecule | product | proton affinity (kcal/mol) |
| --- | --- | --- | --- |
| H | C#CCCOC | C#CCC[OH+]C | 196.4 |
| carboxy | C#CCCOCC(=O)O | C#CCC[OH+]CC(=O)O | 197.5 |
| methyl | C#CCCOCC | C#CCC[OH+]CC | 199.9 |
| isopropyl | C#CCCOCC(C)C | C#CCC[OH+]CC(C)C | 201.5 |
| dimethylphosphino | C#CCCOCP(C)C | C#CCC[OH+]CP(C)C | 201.5 |